Bonds broken and formed (computed, gas phase, 298.15 K, bond dissociation enthalpies in kJ/mol, from a machine-learned potential, ±1.8 kJ/mol)

COC(Cl)Cl + hydrogen peroxide, OO -> water, O + COC(O)(Cl)Cl: ΔH -293.0 kJ/mol
  broken: H-C in COC(Cl)Cl 402.4, O-O in hydrogen peroxide, OO 209.5
  formed: H-O in water, O 496.4, C-O in COC(O)(Cl)Cl 408.5